# PbS clusters by size (errors not measured), computed

| units | neighbours per atom | mean bond (Å) | binding energy per unit, from single units (kJ/mol) |
| --- | --- | --- | --- |
| 2 | 2.0 | 2.53 | 85 |
| 3 | 2.7 | 2.66 | 115 |
| 4 | 3.0 | 2.67 | 153 |
| 5 | 3.2 | 2.71 | 147 |
| 6 | 3.3 | 2.73 | 155 |